# Deprotonation enthalpies, computed (isolated molecules, 298.15 K, ±0.5 kcal/mol)

## COOC(C)CCS

{"ion_formed": "COOC(C)CC[S-]", "atom": "S", "deprotonation_enthalpy_kcal_per_mol": 351.0}

## CSC(C)CCC#N

{"ion_formed": "CSC(C)C[CH-]C#N", "atom": "C", "deprotonation_enthalpy_kcal_per_mol": 369.4}

## CSC(C)CCC(C)=O

{"ion_formed": "[CH2-]C(=O)CCC(C)SC", "atom": "C", "deprotonation_enthalpy_kcal_per_mol": 362.5}
{"ion_formed": "CSC(C)C[CH-]C(C)=O", "atom": "C", "deprotonation_enthalpy_kcal_per_mol": 362.7}

## CSC(C)CCC(N)=O

{"ion_formed": "CSC(C)CCC([NH-])=O", "atom": "N", "deprotonation_enthalpy_kcal_per_mol": 357.7}

## CSC(C)CCCN

{"ion_formed": "CSC(C)CCC[NH-]", "atom": "N", "deprotonation_enthalpy_kcal_per_mol": 390.1}

## CSC(C)CCCO

{"ion_formed": "CSC(C)CCC[O-]", "atom": "O", "deprotonation_enthalpy_kcal_per_mol": 371.1}